## Isomers, calculated (gas phase, 298.15 K)

### C4H6BF2NO2 (±0.5 kcal/mol)

isomer                  ΔH relative to the lowest isomer listed (kcal/mol)
N#C[C@@H](CB(O)O)C(F)F  0.0
OB(O)/C=C\C=N\C(F)F     14.1

### C7H13N (±0.18 kcal/mol)

isomer                  ΔH relative to the lowest isomer listed (kcal/mol)
C1C[C@@H]2CC[C@@H]2CN1  0.0
C1C[C@@H]2CC[C@H]2CN1   5.8

### C5H7F3O2 (±0.2 kcal/mol)

isomer                    ΔH relative to the lowest isomer listed (kcal/mol)
OC/C=C\[C@@H](O)C(F)(F)F  0.0
OC/C=C/[C@@H](O)C(F)(F)F  0.1

### C3H6ClNO (±0.3 kcal/mol)

isomer              ΔH relative to the lowest isomer listed (kcal/mol)
OC[C@@H]1C[N@@]1Cl  0.0
CO[C@@H]1C[N@@]1Cl  8.4
CO[N@@]1C[C@@H]1Cl  18.1

### C2H5OP (±0.14 kcal/mol)

isomer   ΔH relative to the lowest isomer listed (kcal/mol)
O/C=C\P  0.0
O/C=C/P  1.9

### C6H11NS (±0.4 kcal/mol)

isomer              ΔH relative to the lowest isomer listed (kcal/mol)
CSC[C@@H](C)CC#N    0.0
C=C[C@@H]1CNCSC1    14.9
C=C[C@@H]1CCN(S)C1  25.7

### C11H17N3 (±0.2 kcal/mol)

isomer                        ΔH relative to the lowest isomer listed (kcal/mol)
NN[C@@H]1CCC[C@H]1Cc1ccccn1   0.0
NN[C@@H]1CCC[C@@H]1Cc1ccccn1  0.9

### C6H14BrNOS (±0.2 kcal/mol)

isomer                       ΔH relative to the lowest isomer listed (kcal/mol)
CN(C)[C@@H](Br)CC[S@](C)=O   0.0
CN(C)[C@@H](Br)CC[S@@](C)=O  0.2